**Geometry (computed, gas phase, Å, at the energy minimum)**

NC/N=C/B(O)O, C2H7BN2O2:

14
C2H7BN2O2
N -0.5538 -0.7540 -2.5529
C -0.6833 0.3431 -1.6262
N -0.4744 -0.0523 -0.2342
C 0.3983 0.5897 0.4451
B 0.6138 0.1366 1.9396
O 1.5179 0.7885 2.7123
O -0.1119 -0.9014 2.4210
H 0.3668 -1.1652 -2.4785
H -1.2203 -1.4801 -2.3278
H 0.0188 1.1323 -1.9126
H -1.6958 0.7385 -1.6993
H 0.9613 1.4139 -0.0091
H 1.5584 0.4287 3.6011
H -0.6958 -1.2184 1.7213

Rotational constants (GHz): 7.315, 1.138, 1.035

NC/N=C\B(O)O, C2H7BN2O2:

14
C2H7BN2O2
N -0.7227 1.5138 -0.6161
C -0.8457 0.9643 0.7418
N -1.3217 -0.4122 0.6591
C -0.4891 -1.3045 0.2666
B 1.0308 -1.1402 -0.1872
O 1.4964 -0.0665 -0.8567
O 1.8474 -2.1894 0.1056
H -0.6058 2.5189 -0.5740
H -1.5851 1.3370 -1.1181
H 0.1356 1.0264 1.2193
H -1.5613 1.5173 1.3497
H -0.8999 -2.3146 0.2354
H 0.7824 0.5918 -1.0066
H 2.7388 -2.0422 -0.2189

Rotational constants (GHz): 4.768, 1.885, 1.459

NC/N=C/C(N)=O, C3H7N3O:

14
C3H7N3O
N -1.3398 -1.9693 -1.1169
C 0.0030 -1.4949 -0.9007
N 0.0514 -0.1118 -0.4232
C 0.6578 0.0996 0.6698
C 0.7538 1.4797 1.2516
N 0.1334 2.4368 0.5326
O 1.3522 1.6659 2.2955
H -1.8639 -1.9451 -0.2526
H -1.8214 -1.3712 -1.7747
H 0.5388 -1.5231 -1.8480
H 0.5047 -2.1669 -0.1988
H 1.1468 -0.6769 1.2623
H -0.3030 2.1881 -0.3365
H 0.1863 3.3889 0.8397

Rotational constants (GHz): 7.633, 1.220, 1.111

NC/N=C\C(N)=O, C3H7N3O:

14
C3H7N3O
N -1.1329 0.3122 -1.3096
C -1.0613 0.8510 0.0522
N 0.2559 1.4443 0.2351
C 1.2344 0.7047 0.5697
C 1.2659 -0.7764 0.8833
N 0.6186 -1.5881 0.0236
O 1.8971 -1.1540 1.8547
H -0.8383 1.0330 -1.9583
H -2.0933 0.0883 -1.5395
H -1.7901 1.6414 0.2326
H -1.2519 0.0353 0.7534
H 2.1972 1.1836 0.7246
H 0.0624 -1.2006 -0.7306
H 0.6363 -2.5747 0.2090

Rotational constants (GHz): 5.116, 1.923, 1.536

NC/N=C\c1ccc(Cl)cc1, C8H9ClN2:

20
C8H9ClN2
N -1.9020 0.4288 3.1750
C -0.8102 0.3135 2.2367
N -0.4856 -1.0763 1.9330
C -0.0089 -1.4198 0.8028
C 0.3566 -0.6010 -0.3762
C 0.1879 -1.1790 -1.6377
C 0.5031 -0.4850 -2.7963
C 1.0210 0.7994 -2.6895
Cl 1.4249 1.6746 -4.1247
C 1.2317 1.3866 -1.4493
C 0.8959 0.6853 -0.2982
H -1.7019 -0.1378 3.9892
H -2.7419 0.0434 2.7633
H 0.0719 0.7760 2.6830
H -1.0722 0.8790 1.3397
H 0.1326 -2.4903 0.6561
H -0.2031 -2.1855 -1.7103
H 0.3596 -0.9292 -3.7699
H 1.6553 2.3780 -1.3892
H 1.0852 1.1392 0.6625

Rotational constants (GHz): 2.705, 0.400, 0.365

Nc1ccc(C/N=C\CC(=O)O)cc1, C10H12N2O2:

26
C10H12N2O2
N 0.5771 -2.8578 -3.0439
C 0.2245 -2.2858 -1.8189
C -1.0975 -1.9093 -1.5657
C -1.4382 -1.2798 -0.3786
C -0.4732 -1.0019 0.5910
C -0.8519 -0.3156 1.8807
N -1.7191 0.8408 1.6438
C -1.1715 1.9282 1.2785
C 0.3015 2.1543 1.0654
C 0.6208 3.5487 0.6035
O -0.1657 4.4424 0.4394
O 1.9436 3.6934 0.3856
C 0.8412 -1.3786 0.3328
C 1.1921 -2.0144 -0.8531
H -0.1747 -3.3443 -3.5031
H 1.4096 -3.4222 -3.0120
H -1.8593 -2.1091 -2.3084
H -2.4650 -0.9895 -0.2022
H -1.4064 -1.0023 2.5196
H 0.0603 -0.0380 2.4184
H -1.8180 2.7789 1.0865
H 0.8668 1.9708 1.9822
H 0.6982 1.4487 0.3316
H 2.0719 4.6050 0.0939
H 1.6101 -1.1726 1.0676
H 2.2229 -2.2902 -1.0348

Rotational constants (GHz): 1.126, 0.345, 0.304